Calculated conformers (isolated molecules, atoms numbered as in the SMILES, hydrogens last, machine-learned potential, ±0.1 kcal/mol)

CC(C)(C)c1cccc(S(=O)(=O)NCCN)c1:

conformer: shape, ΔE (kcal/mol)
1: C1-C2-C5-C6 0°; C8-C9-S10-O11 -168°; C9-S10-N13-C14 61°; S10-N13-C14-C15 -99°; N13-C14-C15-N16 -54°, 0.00
2: C1-C2-C5-C6 1°; C8-C9-S10-O11 39°; C9-S10-N13-C14 -86°; S10-N13-C14-C15 -89°; N13-C14-C15-N16 -56°, 1.00
3: C1-C2-C5-C6 -180°; C8-C9-S10-O11 31°; C9-S10-N13-C14 -83°; S10-N13-C14-C15 -174°; N13-C14-C15-N16 58°, 1.16
4: C1-C2-C5-C6 -179°; C8-C9-S10-O11 -26°; C9-S10-N13-C14 61°; S10-N13-C14-C15 155°; N13-C14-C15-N16 -63°, 1.55
5: C1-C2-C5-C6 1°; C8-C9-S10-O11 -36°; C9-S10-N13-C14 -156°; S10-N13-C14-C15 -63°; N13-C14-C15-N16 -47°, 1.85

CS[C@]12NSC[C@H]1O[C@H](OCc1ccc3ncsc3c1)S2:

1: C1-S2-C3-N4 -54°; O8-C9-O10-C11 68°; C9-O10-C11-C12 173°; O10-C11-C12-C13 167°, 0.00
2: C1-S2-C3-N4 -58°; O8-C9-O10-C11 72°; C9-O10-C11-C12 179°; O10-C11-C12-C13 -41°, 0.44
3: C1-S2-C3-N4 50°; O8-C9-O10-C11 -53°; C9-O10-C11-C12 87°; O10-C11-C12-C13 -141°, 2.97
4: C1-S2-C3-N4 -172°; O8-C9-O10-C11 172°; C9-O10-C11-C12 -70°; O10-C11-C12-C13 145°, 3.53
5: C1-S2-C3-N4 55°; O8-C9-O10-C11 67°; C9-O10-C11-C12 -179°; O10-C11-C12-C13 -173°, 4.06

CS[C@]12NSC[C@@H]1O[C@H](OCc1ccc3ncsc3c1)S2:

1: C1-S2-C3-N4 -68°; O8-C9-O10-C11 -59°; C9-O10-C11-C12 -94°; O10-C11-C12-C13 -36°, 0.00
2: C1-S2-C3-N4 -68°; O8-C9-O10-C11 -60°; C9-O10-C11-C12 -96°; O10-C11-C12-C13 153°, 0.31
3: C1-S2-C3-N4 -62°; O8-C9-O10-C11 -57°; C9-O10-C11-C12 -170°; O10-C11-C12-C13 -89°, 0.92
4: C1-S2-C3-N4 -63°; O8-C9-O10-C11 67°; C9-O10-C11-C12 -94°; O10-C11-C12-C13 168°, 3.49
5: C1-S2-C3-N4 -62°; O8-C9-O10-C11 68°; C9-O10-C11-C12 -167°; O10-C11-C12-C13 -152°, 3.86